# Calculated geometry (isolated molecules, Å, at the energy minimum)

50
C15H28N2O4S
C -0.7060 0.3481 1.7585
N -1.3150 -0.8206 2.3024
C 0.6502 2.8292 2.5902
O 2.7531 0.3460 2.3427
O -1.6991 2.1937 3.4775
H -1.7462 -0.1272 -3.1932
H -0.2036 -1.7570 0.3755
H 3.3951 -1.8666 3.4970
H -0.8067 -1.1841 3.0960
H 1.5300 -1.7090 0.2071
H -0.7601 -2.0825 -2.3401
H -1.5297 1.5945 -3.0221
C 0.0845 0.5959 -4.0500
H -0.0352 1.4133 -1.2482
C 1.7464 -0.2987 2.1764
H -2.2866 -0.6386 2.5177
H 2.0253 -1.4829 -3.4394
H -1.9882 -0.7523 -0.4633
H 0.9612 -0.7548 -5.4772
H -1.2858 2.0233 0.5500
H -0.6256 -1.2239 -4.9075
C -1.6705 1.0102 0.7401
H -0.2287 1.2237 -4.8857
H 1.0556 0.9470 0.6615
H 0.7292 -2.7423 -1.7142
H 1.6308 2.4063 2.3904
H -2.6047 0.7415 -1.1257
H 2.0273 -2.6513 4.3374
N -3.0179 1.0207 1.3012
H 0.6973 3.5333 3.4187
C 0.9830 -1.7764 -3.5987
C 0.3092 -1.8759 -2.2308
H 1.0146 1.0319 -3.6726
H 1.4979 -0.2198 -1.6147
C -0.5221 0.4705 -1.5241
C 2.3920 -1.7330 3.8923
C -1.7436 0.3011 -0.6148
H 2.3860 -0.9220 4.6154
H -3.0838 1.6789 2.0666
C 0.6860 0.0420 1.1451
O 0.2359 0.8328 4.2022
C 0.3352 -0.8118 -4.5843
H -3.6847 1.2794 0.5885
C 0.6276 -1.1026 0.1136
C 0.5258 -0.6441 -1.3408
C -0.9988 0.6410 -2.9708
S -0.4444 1.5581 3.1612
H 0.2228 3.3140 1.7164
H 1.0107 -2.7679 -4.0555
O 1.4745 -1.4308 2.8321

Structure: COC(=O)[C@H]1C[C@H]2CCCCC[C@H]2C[C@@H](N)[C@]1(N)S(C)(=O)=O